Conformers (calculated, gas phase, atoms numbered as in the SMILES, hydrogens last, ±0.4 kJ/mol):

O=C1O[C@H](C(F)(F)F)C[C@@H]1C1CC1:

conformer: shape | energy above the lowest (kJ/mol)
- 1: O3-C4-C5-F6 -180°; C9-C10-C11-C12 87° | 0.0
- 2: O3-C4-C5-F6 -60°; C9-C10-C11-C12 -158° | 1.1
- 3: O3-C4-C5-F6 -60°; C9-C10-C11-C12 -39° | 1.9

CCCN(C=O)C[SiH3]:

- 1: C1-C2-C3-N4 63°; C2-C3-N4-C5 -115°; C3-N4-C5-O6 -179°; C3-N4-C7-Si8 -104° | 0.0
- 2: C1-C2-C3-N4 -61°; C2-C3-N4-C5 105°; C3-N4-C5-O6 -179°; C3-N4-C7-Si8 -89° | 0.2
- 3: C1-C2-C3-N4 177°; C2-C3-N4-C5 103°; C3-N4-C5-O6 -179°; C3-N4-C7-Si8 -90° | 1.8
- 4: C1-C2-C3-N4 -179°; C2-C3-N4-C5 -85°; C3-N4-C5-O6 -4°; C3-N4-C7-Si8 79° | 5.4
- 5: C1-C2-C3-N4 -59°; C2-C3-N4-C5 -86°; C3-N4-C5-O6 -180°; C3-N4-C7-Si8 88° | 5.6

CCc1cc(C(C)C)n[nH]1:

- 1: C1-C2-C3-C4 27°; C4-C5-C6-C7 63° | 0.0
- 2: C1-C2-C3-C4 -90°; C4-C5-C6-C7 -61° | 0.2
- 3: C1-C2-C3-C4 -102°; C4-C5-C6-C7 -153° | 1.5
- 4: C1-C2-C3-C4 134°; C4-C5-C6-C7 124° | 2.4